Computed electron affinities of radicals (gas phase, 298.15 K, ±2 kJ/mol):

radical: anion | electron affinity (kJ/mol)
C=CC=C(C([O])=O)C(=O)c1ccncc1: C=CC=C(C(=O)[O-])C(=O)c1ccncc1 | 400
[O]CCON=O: O=NOCC[O-] | 226
[NH]c1ccc(C(CF)C(=O)O)cc1: [NH-]c1ccc(C(CF)C(=O)O)cc1 | 203
Nc1ccc([C](CF)C(=O)O)cc1: Nc1ccc([C-](CF)C(=O)O)cc1 | 216
Nc1ccc(C(CF)C([O])=O)cc1: Nc1ccc(C(CF)C(=O)[O-])cc1 | 362